Reaction energies (computed, gas phase, 298.15 K, ±3 kJ/mol)

reaction: ΔH (kJ/mol)
- C=CC=CNC(C=C)OC(C)=O + water (O) ⇌ C=CC=CNC(O)C=C + acetic acid (CC(=O)O): 11
- C=CC=CNC(C=C)OC(C)=O + chlorine (ClCl) ⇌ C=CC=CNC(C=C)OC(=O)CCl + hydrogen chloride (Cl): -97
- C=CC=CNC(C=C)OC(C)=O + bromine (BrBr) ⇌ C=CC(NC(Br)C(Br)C=C)OC(C)=O: -92
- C=CC=CNC(C=C)OC(C)=O + chlorine (ClCl) ⇌ C=CC=CNC(Cl)(C=C)OC(C)=O + hydrogen chloride (Cl): -108